**Calculated conformers (isolated molecules, atoms numbered as in the SMILES, hydrogens last, from a machine-learned potential, ±0.1 kcal/mol)**

**CC(=O)N[C@@H]1CCC[C@@H](C(C)(C)C)O1**

conformer: shape | ΔE (kcal/mol)
1: C1-C2-N4-C5 14°; C2-N4-C5-C6 -171°; C8-C9-C10-C11 -177°; N4 on C5 axial; C10 on C9 equatorial | 0.00
2: C1-C2-N4-C5 -175°; C2-N4-C5-C6 -155°; C8-C9-C10-C11 63°; N4 on C5 axial; C10 on C9 equatorial | 0.58
3: C1-C2-N4-C5 -169°; C2-N4-C5-C6 -75°; C8-C9-C10-C11 -178°; N4 on C5 axial; C10 on C9 equatorial | 1.15
4: C1-C2-N4-C5 -170°; C2-N4-C5-C6 -74°; C8-C9-C10-C11 -57°; N4 on C5 axial; C10 on C9 equatorial | 1.16

**CC(=O)N[C@@H]1CCC[C@H](C(C)(C)C)O1**

1: C1-C2-N4-C5 -170°; C2-N4-C5-C6 -150°; C8-C9-C10-C11 178°; N4 on C5 equatorial; C10 on C9 equatorial | 0.00
2: C1-C2-N4-C5 18°; C2-N4-C5-C6 -169°; C8-C9-C10-C11 178°; N4 on C5 equatorial; C10 on C9 equatorial | 0.35
3: C1-C2-N4-C5 -175°; C2-N4-C5-C6 -84°; C8-C9-C10-C11 177°; N4 on C5 equatorial; C10 on C9 equatorial | 0.69
4: C1-C2-N4-C5 166°; C2-N4-C5-C6 56°; C8-C9-C10-C11 59°; N4 on C5 equatorial; C10 on C9 equatorial | 3.07
5: C1-C2-N4-C5 -13°; C2-N4-C5-C6 70°; C8-C9-C10-C11 -64°; N4 on C5 equatorial; C10 on C9 equatorial | 4.11

**NC(=O)C#COCc1ncc(N)nc1Cl**

1: H16-N1-C2-O3 0°; C5-O6-C7-C8 19°; O6-C7-C8-N9 -94°; C10-C11-N12-H21 31° | 0.00
2: H16-N1-C2-O3 -12°; C5-O6-C7-C8 58°; O6-C7-C8-N9 -102°; C10-C11-N12-H21 23° | 1.58
3: H16-N1-C2-O3 2°; C5-O6-C7-C8 175°; O6-C7-C8-N9 103°; C10-C11-N12-H21 -23° | 2.00

**C=C[C@@H](O)Cc1ccc(C)nc1**

1: C1-C2-C3-O4 119°; C2-C3-O4-H17 -57°; C2-C3-C5-C6 175°; C3-C5-C6-C7 79° | 0.00
2: C1-C2-C3-O4 125°; C2-C3-O4-H17 -52°; C2-C3-C5-C6 68°; C3-C5-C6-C7 -93° | 0.08
3: C1-C2-C3-O4 2°; C2-C3-O4-H17 67°; C2-C3-C5-C6 -67°; C3-C5-C6-C7 87° | 0.08
4: C1-C2-C3-O4 121°; C2-C3-O4-H17 -49°; C2-C3-C5-C6 -55°; C3-C5-C6-C7 -75° | 0.21
5: C1-C2-C3-O4 123°; C2-C3-O4-H17 -51°; C2-C3-C5-C6 67°; C3-C5-C6-C7 80° | 0.30

**CN(C)C(=O)CCCO**

1: C1-N2-C4-O5 4°; N2-C4-C6-C7 -90°; C4-C6-C7-C8 -47°; C6-C7-C8-O9 -50°; C7-C8-O9-H22 77°; hydrogen bond O9-H···O5 2.03 Å | 0.00
2: C1-N2-C4-O5 168°; N2-C4-C6-C7 87°; C4-C6-C7-C8 63°; C6-C7-C8-O9 -71°; C7-C8-O9-H22 74°; hydrogen bond O9-H···O5 1.99 Å | 0.50
3: C1-N2-C4-O5 172°; N2-C4-C6-C7 89°; C4-C6-C7-C8 65°; C6-C7-C8-O9 -71°; C7-C8-O9-H22 71°; hydrogen bond O9-H···O5 1.97 Å | 0.55
4: C1-N2-C4-O5 -6°; N2-C4-C6-C7 173°; C4-C6-C7-C8 -72°; C6-C7-C8-O9 -61°; C7-C8-O9-H22 173° | 1.88
5: C1-N2-C4-O5 -6°; N2-C4-C6-C7 176°; C4-C6-C7-C8 177°; C6-C7-C8-O9 60°; C7-C8-O9-H22 177° | 2.61

**C=Cc1ccc(S(=O)(=O)Cc2cnsc2)cc1OCC**

1: C1-C2-C3-C4 -24°; C5-C6-S7-O8 155°; C6-S7-C10-C11 -61°; S7-C10-C11-C12 101°; C16-C17-O18-C19 -6° | 0.00
2: C1-C2-C3-C4 24°; C5-C6-S7-O8 -25°; C6-S7-C10-C11 55°; S7-C10-C11-C12 68°; C16-C17-O18-C19 3° | 0.08
3: C1-C2-C3-C4 -23°; C5-C6-S7-O8 -24°; C6-S7-C10-C11 55°; S7-C10-C11-C12 68°; C16-C17-O18-C19 1° | 0.08
4: C1-C2-C3-C4 -26°; C5-C6-S7-O8 -159°; C6-S7-C10-C11 -59°; S7-C10-C11-C12 103°; C16-C17-O18-C19 -2° | 1.08